# Geometry (calculated, isolated molecules, Å, at the energy minimum)

25
C8H15NO
C -2.3560 -1.2899 0.3380
C 1.0079 0.4344 -0.9666
H 3.5942 1.9489 -0.2585
H -3.8899 -0.5445 1.6446
H 0.2495 1.2235 -0.9742
C -0.0923 -0.7263 0.6377
H 1.9879 2.7019 -0.4269
H 1.9872 1.5359 -2.6962
H 0.1632 1.2393 1.5173
O -1.4241 -0.3171 0.7852
H 1.1674 0.0091 2.3054
C 2.5456 1.7682 -0.4758
H 2.9513 0.2145 -1.9809
H -3.9038 0.1634 0.0267
H 0.9300 -1.5985 -0.9107
C -3.7450 -0.7559 0.5868
C 2.1960 0.9759 -1.7888
H -2.1905 -1.4922 -0.7213
N 0.2856 -0.8228 -0.8046
H 2.5548 -0.2175 0.2885
H -4.4893 -1.4860 0.2722
H -2.1935 -2.2234 0.8908
C 1.8341 0.6077 0.2741
C 0.7944 0.3680 1.3488
H 0.0352 -1.7167 1.0885

Structure: CCO[C@@H]1C[C@@H]2CC[C@H]2N1